# Reaction energies (computed, gas phase, 298.15 K, ±2 kJ/mol)

reaction: heat of reaction (kJ/mol); ΔG (kJ/mol)
CC#CC1CCN=N1 + chlorine (ClCl) ⇌ CC#CC1CC(Cl)N=N1 + hydrogen chloride (Cl): -118.7; -115.8
CC#CC1CCN=N1 + hydrogen ([H][H]) ⇌ CC=CC1CCN=N1: -169.4; -129.2